# Reaction energies (calculated, gas phase, 298.15 K, ±0.5 to 1 kcal/mol)

{"reaction": "OB(O)C1CCC1c1ccc(F)cc1 + nitric acid, O[N+](=O)[O-] = O=[N+]([O-])c1cc(F)ccc1C1CCC1B(O)O + water, O", "type": "nitration of the aromatic ring with nitric acid", "delta_h_kcal_per_mol": -27.5}
{"reaction": "OB(O)C1CCC1c1ccc(F)cc1 + chlorine, ClCl = OB(O)C1CCC1c1ccc(F)c(Cl)c1 + hydrogen chloride, Cl", "type": "chlorination of the aromatic ring", "delta_h_kcal_per_mol": -27.4}
{"reaction": "OB(O)C1CCC1c1ccc(F)cc1 + chlorine, ClCl = OB(O)C1CCC1c1ccc(F)cc1Cl + hydrogen chloride, Cl", "type": "chlorination of the aromatic ring", "delta_h_kcal_per_mol": -30.7}
{"reaction": "OB(O)C1CCC1c1ccc(F)cc1 + chlorine, ClCl = OB(O)C1CC(Cl)C1c1ccc(F)cc1 + hydrogen chloride, Cl", "type": "chlorination of a saturated carbon", "delta_h_kcal_per_mol": -33.1}
{"reaction": "OB(O)C1CCC1c1ccc(F)cc1 + hydrogen, [H][H] = CCC(CB(O)O)c1ccc(F)cc1", "type": "opening of the four-membered ring with hydrogen", "delta_h_kcal_per_mol": -35.8}
{"reaction": "OB(O)C1CCC1c1ccc(F)cc1 + nitric acid, O[N+](=O)[O-] = O=[N+]([O-])c1cc(C2CCC2B(O)O)ccc1F + water, O", "type": "nitration of the aromatic ring with nitric acid", "delta_h_kcal_per_mol": -24.5}
{"reaction": "OB(O)C1CCC1c1ccc(F)cc1 + hydrogen, [H][H] = CCC(Cc1ccc(F)cc1)B(O)O", "type": "opening of the four-membered ring with hydrogen", "delta_h_kcal_per_mol": -33.2}
{"reaction": "OB(O)C1CCC1c1ccc(F)cc1 + chlorine, ClCl = OB(O)C1(Cl)CCC1c1ccc(F)cc1 + hydrogen chloride, Cl", "type": "chlorination of a saturated carbon", "delta_h_kcal_per_mol": -35.1}
{"reaction": "NC(=O)c1cnccc1O + nitric acid, O[N+](=O)[O-] = NC(=O)c1cnc([N+](=O)[O-])cc1O + water, O", "type": "nitration of the aromatic ring with nitric acid", "delta_h_kcal_per_mol": -27.4}
{"reaction": "NC(=O)c1cnccc1O + chlorine, ClCl = NC(=O)c1cncc(Cl)c1O + hydrogen chloride, Cl", "type": "chlorination of the aromatic ring", "delta_h_kcal_per_mol": -26.4}
{"reaction": "NC(=O)c1cnccc1O + water, O = ammonia, N + O=C(O)c1cnccc1O", "type": "hydrolysis of the C(=O)-N bond", "delta_h_kcal_per_mol": 1.7}
{"reaction": "NC(=O)c1cnccc1O + nitric acid, O[N+](=O)[O-] = NC(=O)c1cncc([N+](=O)[O-])c1O + water, O", "type": "nitration of the aromatic ring with nitric acid", "delta_h_kcal_per_mol": -24.3}
{"reaction": "NC(=O)c1cnccc1O + methane, C = Cc1cnccc1O + formamide, NC=O", "type": "exchange of groups with methane", "delta_h_kcal_per_mol": 14.6}
{"reaction": "NC(=O)c1cnccc1O + chlorine, ClCl = NC(=O)c1c(O)ccnc1Cl + hydrogen chloride, Cl", "type": "chlorination of the aromatic ring", "delta_h_kcal_per_mol": -28.8}
{"reaction": "CC(=O)Nc1cccc2c1nnn2C(C)(C)C + water, O = acetic acid, CC(=O)O + CC(C)(C)n1nnc2c(N)cccc21", "type": "hydrolysis of the C(=O)-N bond", "delta_h_kcal_per_mol": 2.3}
{"reaction": "CC(=O)Nc1cccc2c1nnn2C(C)(C)C + methane, C = ethane, CC + CC(=O)Nc1cccc2c1nnn2C(C)C", "type": "exchange of groups with methane", "delta_h_kcal_per_mol": 4.8}
{"reaction": "CC(=O)Nc1cccc2c1nnn2C(C)(C)C + chlorine, ClCl = CC(C)(C)n1nnc2c(NC(=O)CCl)cccc21 + hydrogen chloride, Cl", "type": "chlorination of a saturated carbon", "delta_h_kcal_per_mol": -26.1}
{"reaction": "CC(=O)Nc1cccc2c1nnn2C(C)(C)C + nitric acid, O[N+](=O)[O-] = CC(=O)Nc1cc([N+](=O)[O-])cc2c1nnn2C(C)(C)C + water, O", "type": "nitration of the aromatic ring with nitric acid", "delta_h_kcal_per_mol": -29.6}
{"reaction": "CC(=O)Nc1cccc2c1nnn2C(C)(C)C + chlorine, ClCl = CC(=O)Nc1cc(Cl)cc2c1nnn2C(C)(C)C + hydrogen chloride, Cl", "type": "chlorination of the aromatic ring", "delta_h_kcal_per_mol": -28.9}
{"reaction": "CC(=O)Nc1cccc2c1nnn2C(C)(C)C + chlorine, ClCl = CC(=O)Nc1ccc(Cl)c2c1nnn2C(C)(C)C + hydrogen chloride, Cl", "type": "chlorination of the aromatic ring", "delta_h_kcal_per_mol": -24.4}
{"reaction": "CC(=O)Nc1cccc2c1nnn2C(C)(C)C + chlorine, ClCl = CC(=O)Nc1cccc2c1nnn2C(C)(C)CCl + hydrogen chloride, Cl", "type": "chlorination of a saturated carbon", "delta_h_kcal_per_mol": -26.6}
{"reaction": "CC(=O)Nc1cccc2c1nnn2C(C)(C)C + nitric acid, O[N+](=O)[O-] = CC(=O)Nc1ccc([N+](=O)[O-])c2c1nnn2C(C)(C)C + water, O", "type": "nitration of the aromatic ring with nitric acid", "delta_h_kcal_per_mol": -22.1}
{"reaction": "C=C(C)C=NC(C)=O + methane, C = propene, C=CC + CC=NC(C)=O", "type": "exchange of groups with methane", "delta_h_kcal_per_mol": 8.8}
{"reaction": "C=C(C)C=NC(C)=O + hydrogen, [H][H] = C=C(C)CNC(C)=O", "type": "hydrogenation of the C=N bond", "delta_h_kcal_per_mol": -28.7}
{"reaction": "C=C(C)C=NC(C)=O + hydrogen chloride, Cl = CC(=O)N=CC(C)(C)Cl", "type": "addition of hydrogen chloride to the C=C bond", "delta_h_kcal_per_mol": -12.4}
{"reaction": "C=C(C)C=NC(C)=O + 1,3-butadiene, C=CC=C = CC(=O)N=CC1(C)CC=CCC1", "type": "Diels-Alder reaction with 1,3-butadiene", "delta_h_kcal_per_mol": -35.5}
{"reaction": "C=C(C)C=NC(C)=O + hydrogen, [H][H] = CC(=O)N=CC(C)C", "type": "hydrogenation of the C=C bond", "delta_h_kcal_per_mol": -25.0}
{"reaction": "C=C(C)C=NC(C)=O + hydrogen bromide, Br = CC(=O)N=CC(C)(C)Br", "type": "addition of hydrogen bromide to the C=C bond", "delta_h_kcal_per_mol": -14.5}
{"reaction": "C=C(C)C=NC(C)=O + chlorine, ClCl = C=C(C=NC(C)=O)CCl + hydrogen chloride, Cl", "type": "chlorination of a saturated carbon", "delta_h_kcal_per_mol": -26.4}
{"reaction": "C=C(C)C=NC(C)=O + hydrogen chloride, Cl = CC(=O)N=CC(C)CCl", "type": "addition of hydrogen chloride to the C=C bond", "delta_h_kcal_per_mol": -9.0}
{"reaction": "CSC(Cc1ccc(F)cc1)OC(C)=O + chlorine, ClCl = CSC(Cc1ccc(F)cc1Cl)OC(C)=O + hydrogen chloride, Cl", "type": "chlorination of the aromatic ring", "delta_h_kcal_per_mol": -28.5}
{"reaction": "CSC(Cc1ccc(F)cc1)OC(C)=O + methane, C = CCc1ccc(F)cc1 + CSCOC(C)=O", "type": "exchange of groups with methane", "delta_h_kcal_per_mol": 7.1}
{"reaction": "CSC(Cc1ccc(F)cc1)OC(C)=O + chlorine, ClCl = CC(=O)OC(Cc1ccc(F)cc1)SCCl + hydrogen chloride, Cl", "type": "chlorination of a saturated carbon", "delta_h_kcal_per_mol": -27.5}
{"reaction": "CSC(Cc1ccc(F)cc1)OC(C)=O + nitric acid, O[N+](=O)[O-] = CSC(Cc1ccc(F)cc1[N+](=O)[O-])OC(C)=O + water, O", "type": "nitration of the aromatic ring with nitric acid", "delta_h_kcal_per_mol": -26.3}
{"reaction": "CSC(Cc1ccc(F)cc1)OC(C)=O + methane, C = CSC(C)OC(C)=O + Cc1ccc(F)cc1", "type": "exchange of groups with methane", "delta_h_kcal_per_mol": 3.5}
{"reaction": "CSC(Cc1ccc(F)cc1)OC(C)=O + water, O = acetic acid, CC(=O)O + CSC(O)Cc1ccc(F)cc1", "type": "hydrolysis of the C(=O)-O bond", "delta_h_kcal_per_mol": 1.7}
{"reaction": "CSC(Cc1ccc(F)cc1)OC(C)=O + nitric acid, O[N+](=O)[O-] = CSC(Cc1ccc(F)c([N+](=O)[O-])c1)OC(C)=O + water, O", "type": "nitration of the aromatic ring with nitric acid", "delta_h_kcal_per_mol": -24.3}
{"reaction": "CSC(Cc1ccc(F)cc1)OC(C)=O + hydrogen peroxide, OO = CC(=O)OC(Cc1ccc(F)cc1)S(C)=O + water, O", "type": "oxidation of the sulfur atom with hydrogen peroxide", "delta_h_kcal_per_mol": -50.2}
{"reaction": "CC(=O)C1C=CC=CC1=O + methanol, CO = COC(C)(O)C1C=CC=CC1=O", "type": "addition of methanol to the carbonyl group", "delta_h_kcal_per_mol": -12.2}
{"reaction": "CC(=O)C1C=CC=CC1=O + methanol, CO = COC1(O)C=CC=CC1C(C)=O", "type": "addition of methanol to the carbonyl group", "delta_h_kcal_per_mol": -4.7}
{"reaction": "CC(=O)C1C=CC=CC1=O + hydrogen, [H][H] = CC(=O)C1C=CC=CC1O", "type": "hydrogenation of the C=O bond", "delta_h_kcal_per_mol": -11.7}
{"reaction": "CC(=O)C1C=CC=CC1=O + hydrogen chloride, Cl = CC(=O)C1C=CC(Cl)CC1=O", "type": "addition of hydrogen chloride to the C=C bond", "delta_h_kcal_per_mol": -8.3}
{"reaction": "CC(=O)C1C=CC=CC1=O + ethylene, C=C = CC(=O)C1C(=O)C2C=CC1CC2", "type": "Diels-Alder reaction with ethylene", "delta_h_kcal_per_mol": -32.1}
{"reaction": "CC(=O)C1C=CC=CC1=O + methylamine, CN = CN=C1C=CC=CC1C(C)=O + water, O", "type": "imine formation with methylamine", "delta_h_kcal_per_mol": -2.5}
{"reaction": "CC(=O)C1C=CC=CC1=O + hydrogen chloride, Cl = CC(=O)C1C(=O)C=CCC1Cl", "type": "addition of hydrogen chloride to the C=C bond", "delta_h_kcal_per_mol": -12.3}
{"reaction": "CC(=O)C1C=CC=CC1=O + hydrogen bromide, Br = CC(=O)C1C(=O)C=CCC1Br", "type": "addition of hydrogen bromide to the C=C bond", "delta_h_kcal_per_mol": -14.2}